Enthalpies of homolysis (computed, gas phase, 298.15 K, machine-learned potential, ±0.5 kcal/mol):

**NC(=O)CNC(=O)C(N)O**

bond,radicals formed,enthalpy of homolysis (kcal/mol)
C-N,[NH2] + NC(O)C(=O)NC[C]=O,101.1
C-C,N[C]=O + [CH2]NC(=O)C(N)O,81.7
C-N,[CH2]C(N)=O + [NH]C(=O)C(N)O,97.9
C-N,[NH]CC(N)=O + NC(O)[C]=O,102.4
C-C,NC(=O)CN[C]=O + N[CH]O,88.4
C-N,NC(=O)CNC(=O)[CH]O + [NH2],79.8
C-O,N[CH]C(=O)NCC(N)=O + [OH],89.0
N-H,[NH]C(=O)CNC(=O)C(N)O + [H],113.8
C-H,NC(=O)[CH]NC(=O)C(N)O + [H],85.9
N-H,NC(=O)C[N]C(=O)C(N)O + [H],112.9
C-H,N[C](O)C(=O)NCC(N)=O + [H],84.0
N-H,[NH]C(O)C(=O)NCC(N)=O + [H],103.0
O-H,NC(=O)CNC(=O)C(N)[O] + [H],109.2

**NC(=O)CNC(=O)C(N)Oc1ccccc1**

bond,radicals formed,enthalpy of homolysis (kcal/mol)
C-N,[NH2] + NC(Oc1ccccc1)C(=O)NC[C]=O,101.6
C-C,N[C]=O + [CH2]NC(=O)C(N)Oc1ccccc1,81.9
C-N,[CH2]C(N)=O + [NH]C(=O)C(N)Oc1ccccc1,96.0
C-N,[NH]CC(N)=O + NC([C]=O)Oc1ccccc1,98.5
C-C,NC(=O)CN[C]=O + N[CH]Oc1ccccc1,84.6
C-N,NC(=O)CNC(=O)[CH]Oc1ccccc1 + [NH2],81.3
C-O,N[CH]C(=O)NCC(N)=O + [O]c1ccccc1,56.2
C-O,NC(=O)CNC(=O)C(N)[O] + [c]1ccccc1,100.2
N-H,[NH]C(=O)CNC(=O)C(N)Oc1ccccc1 + [H],113.7
C-H,NC(=O)[CH]NC(=O)C(N)Oc1ccccc1 + [H],86.9
N-H,NC(=O)C[N]C(=O)C(N)Oc1ccccc1 + [H],110.1
C-H,N[C](Oc1ccccc1)C(=O)NCC(N)=O + [H],83.2
N-H,[NH]C(Oc1ccccc1)C(=O)NCC(N)=O + [H],101.2
C-H,NC(=O)CNC(=O)C(N)Oc1[c]cccc1 + [H],112.7
C-H,NC(=O)CNC(=O)C(N)Oc1c[c]ccc1 + [H],112.6
C-H,NC(=O)CNC(=O)C(N)Oc1cc[c]cc1 + [H],113.7

**NC(=O)CNC(=O)C(N)S**

bond,radicals formed,enthalpy of homolysis (kcal/mol)
C-N,[NH2] + NC(S)C(=O)NC[C]=O,101.4
C-C,N[C]=O + [CH2]NC(=O)C(N)S,81.9
C-N,[CH2]C(N)=O + [NH]C(=O)C(N)S,97.1
C-N,[NH]CC(N)=O + NC(S)[C]=O,99.0
C-C,NC(=O)CN[C]=O + N[CH]S,80.3
C-N,NC(=O)CNC(=O)[CH]S + [NH2],78.6
C-S,N[CH]C(=O)NCC(N)=O + [SH],62.0
N-H,[NH]C(=O)CNC(=O)C(N)S + [H],114.1
C-H,NC(=O)[CH]NC(=O)C(N)S + [H],85.8
N-H,NC(=O)C[N]C(=O)C(N)S + [H],113.2
C-H,N[C](S)C(=O)NCC(N)=O + [H],79.3
N-H,[NH]C(S)C(=O)NCC(N)=O + [H],102.3
S-H,NC(=O)CNC(=O)C(N)[S] + [H],89.0

**NC(=O)CNC(=O)C(N)[N+](=O)[O-]**

bond,radicals formed,enthalpy of homolysis (kcal/mol)
C-N,[NH2] + NC(C(=O)NC[C]=O)[N+](=O)[O-],102.2
C-C,N[C]=O + [CH2]NC(=O)C(N)[N+](=O)[O-],81.5
C-N,[CH2]C(N)=O + [NH]C(=O)C(N)[N+](=O)[O-],96.5
C-N,[NH]CC(N)=O + NC([C]=O)[N+](=O)[O-],100.5
C-C,NC(=O)CN[C]=O + N[CH][N+](=O)[O-],71.6
C-N,NC(=O)CNC(=O)[CH][N+](=O)[O-] + [NH2],87.5
N-H,[NH]C(=O)CNC(=O)C(N)[N+](=O)[O-] + [H],113.4
C-H,NC(=O)[CH]NC(=O)C(N)[N+](=O)[O-] + [H],85.9
N-H,NC(=O)C[N]C(=O)C(N)[N+](=O)[O-] + [H],110.1
C-H,N[C](C(=O)NCC(N)=O)[N+](=O)[O-] + [H],76.6
N-H,[NH]C(C(=O)NCC(N)=O)[N+](=O)[O-] + [H],104.8
C-N,N[CH]C(=O)NCC(N)=O + O=[N+][O-],48.0

**NC(=O)CNC(=O)C(N)c1ccccc1**

bond,radicals formed,enthalpy of homolysis (kcal/mol)
C-N,[NH2] + NC(C(=O)NC[C]=O)c1ccccc1,101.7
C-C,N[C]=O + [CH2]NC(=O)C(N)c1ccccc1,82.7
C-N,[CH2]C(N)=O + [NH]C(=O)C(N)c1ccccc1,96.6
C-N,[NH]CC(N)=O + NC([C]=O)c1ccccc1,99.5
C-C,NC(=O)CN[C]=O + N[CH]c1ccccc1,72.4
C-N,NC(=O)CNC(=O)[CH]c1ccccc1 + [NH2],76.3
C-C,N[CH]C(=O)NCC(N)=O + [c]1ccccc1,90.0
N-H,[NH]C(=O)CNC(=O)C(N)c1ccccc1 + [H],114.5
C-H,NC(=O)[CH]NC(=O)C(N)c1ccccc1 + [H],87.6
N-H,NC(=O)C[N]C(=O)C(N)c1ccccc1 + [H],110.2
C-H,N[C](C(=O)NCC(N)=O)c1ccccc1 + [H],76.9
N-H,[NH]C(C(=O)NCC(N)=O)c1ccccc1 + [H],101.0
C-H,NC(=O)CNC(=O)C(N)c1[c]cccc1 + [H],113.3
C-H,NC(=O)CNC(=O)C(N)c1c[c]ccc1 + [H],112.8
C-H,NC(=O)CNC(=O)C(N)c1cc[c]cc1 + [H],113.0

**NC(Br)C(=O)NCBr**

bond,radicals formed,enthalpy of homolysis (kcal/mol)
C-N,[NH2] + O=C([CH]Br)NCBr,84.2
C-Br,N[CH]C(=O)NCBr + [Br],58.4
C-C,N[CH]Br + O=[C]NCBr,85.2
C-N,NC(Br)[C]=O + [NH]CBr,98.7
C-N,[NH]C(=O)C(N)Br + [CH2]Br,95.8
C-Br,[CH2]NC(=O)C(N)Br + [Br],63.5
N-H,[NH]C(Br)C(=O)NCBr + [H],103.1
C-H,N[C](Br)C(=O)NCBr + [H],84.5
N-H,NC(Br)C(=O)[N]CBr + [H],109.5
C-H,NC(Br)C(=O)N[CH]Br + [H],97.4

**NC(Br)C(=O)NCC(=O)O**

bond,radicals formed,enthalpy of homolysis (kcal/mol)
C-N,[NH2] + O=C(O)CNC(=O)[CH]Br,85.2
C-Br,N[CH]C(=O)NCC(=O)O + [Br],59.8
C-C,N[CH]Br + O=[C]NCC(=O)O,85.4
C-N,NC(Br)[C]=O + [NH]CC(=O)O,100.2
C-N,[NH]C(=O)C(N)Br + [CH2]C(=O)O,92.9
C-C,[CH2]NC(=O)C(N)Br + O=[C]O,86.2
C-O,NC(Br)C(=O)NC[C]=O + [OH],111.2
N-H,[NH]C(Br)C(=O)NCC(=O)O + [H],104.2
C-H,N[C](Br)C(=O)NCC(=O)O + [H],86.3
N-H,NC(Br)C(=O)[N]CC(=O)O + [H],111.3
C-H,NC(Br)C(=O)N[CH]C(=O)O + [H],84.8
O-H,NC(Br)C(=O)NCC([O])=O + [H],112.5

**NC(Br)C(=O)NCC1CC1**

bond,radicals formed,enthalpy of homolysis (kcal/mol)
C-N,[NH2] + O=C([CH]Br)NCC1CC1,85.1
C-Br,N[CH]C(=O)NCC1CC1 + [Br],56.3
C-C,N[CH]Br + O=[C]NCC1CC1,84.6
C-N,NC(Br)[C]=O + [NH]CC1CC1,100.2
C-N,[NH]C(=O)C(N)Br + [CH2]C1CC1,94.6
C-C,[CH2]NC(=O)C(N)Br + [CH]1CC1,92.7
N-H,[NH]C(Br)C(=O)NCC1CC1 + [H],103.6
C-H,N[C](Br)C(=O)NCC1CC1 + [H],86.5
N-H,NC(Br)C(=O)[N]CC1CC1 + [H],108.0
C-H,NC(Br)C(=O)N[CH]C1CC1 + [H],92.2
C-H,NC(Br)C(=O)NC[C]1CC1 + [H],106.2
C-H,NC(Br)C(=O)NCC1[CH]C1 + [H],108.7